## Reaction enthalpies from bond strengths, calculated (isolated molecules, 298.15 K, bond dissociation enthalpies in kJ/mol, ±2 kJ/mol)

O=[N+]([O-])c1cccc(NCS)c1 + F -> O=[N+]([O-])c1cccc(NCF)c1 + S; broken C-S in O=[N+]([O-])c1cccc(NCS)c1 280.4, F-H in F 570.3; formed C-F in O=[N+]([O-])c1cccc(NCF)c1 456.0, S-H in S 380.5; ΔH 850.7 - 836.5 = 14.2 kJ/mol

OCCNc1cccc(C2CC2)c1 + OO -> OCO + OCNc1cccc(C2CC2)c1; broken C-C in OCCNc1cccc(C2CC2)c1 328.0, O-O in OO 209.5; formed C-O in OCO 412.8, C-O in OCNc1cccc(C2CC2)c1 376.0; ΔH 537.5 - 788.8 = -251.3 kJ/mol